## Calculated reaction thermochemistry (isolated molecules, 298.15 K, from a machine-learned potential, ±0.5 kcal/mol)

reaction: reaction enthalpy (kcal/mol)
CC(F)C(F)F + methane (C) -> ethane (CC) + FCC(F)F: 7.9
CC(F)C(F)F + chlorine (ClCl) -> CC(F)(Cl)C(F)F + hydrogen chloride (Cl): -29.9
CC(F)C(F)F + chlorine (ClCl) -> CC(F)C(F)(F)Cl + hydrogen chloride (Cl): -29.0